Geometry, computed (gas phase, Å, at the energy minimum)

**Nc1csc(CO)c1/N=C/[C@H]1CS[C@@H]2CNCC[C@@H]2[C@H]1F, C14H20FN3OS2**

41
Nc1csc(CO)c1/N=C/[C@H]1CS[C@@H]2CNCC[C@@H]2[C@H]1F
N -0.268 -3.125 -3.851
C 1.060 -3.025 -3.438
C 2.140 -3.680 -3.960
S 3.579 -3.315 -3.101
C 2.758 -2.283 -2.006
C 3.502 -1.527 -0.963
O 3.474 -2.250 0.269
C 1.415 -2.231 -2.302
N 0.437 -1.430 -1.692
C 0.470 -1.292 -0.424
C -0.486 -0.365 0.265
C -1.011 -0.999 1.549
S -2.217 0.044 2.393
C -1.178 1.520 2.587
C -2.018 2.625 3.235
N -3.043 3.195 2.376
C -2.487 3.661 1.112
C -1.702 2.590 0.357
C -0.609 2.012 1.253
C 0.218 0.962 0.536
F 1.354 0.691 1.318
H -0.808 -2.327 -3.549
H -0.379 -3.296 -4.836
H 2.160 -4.363 -4.792
H 4.534 -1.375 -1.287
H 3.034 -0.546 -0.836
H 3.922 -1.717 0.930
H 1.196 -1.826 0.195
H -1.310 -0.164 -0.421
H -0.186 -1.222 2.227
H -1.524 -1.934 1.325
H -0.356 1.255 3.256
H -2.486 2.251 4.145
H -1.339 3.433 3.524
H -3.755 2.498 2.193
H -3.301 4.043 0.496
H -1.827 4.505 1.335
H -2.389 1.801 0.044
H -1.254 3.016 -0.545
H 0.090 2.823 1.494
H 0.587 1.367 -0.409

Rotational constants (GHz): 0.617, 0.116, 0.110

**Nc1csc(CO)c1/N=C\[C@H]1CS[C@@H]2CNCC[C@H]2[C@H]1F, C14H20FN3OS2**

41
Nc1csc(CO)c1/N=C\[C@H]1CS[C@@H]2CNCC[C@H]2[C@H]1F
N -1.241 1.388 -4.295
C -2.065 1.610 -3.190
C -3.395 1.320 -3.075
S -3.993 1.680 -1.507
C -2.447 2.209 -0.963
C -2.225 2.641 0.446
O -1.888 1.557 1.318
C -1.520 2.111 -1.965
N -0.183 2.555 -1.911
C 0.697 1.833 -1.334
C 0.498 0.481 -0.709
C 1.112 -0.581 -1.627
S 0.834 -2.252 -1.005
C 1.575 -2.038 0.634
C 1.394 -3.336 1.410
N 2.003 -3.190 2.724
C 1.326 -2.166 3.510
C 1.489 -0.821 2.821
C 0.936 -0.879 1.397
C 1.108 0.448 0.685
F 2.480 0.726 0.568
H -1.737 1.364 -5.171
H -0.476 2.047 -4.334
H -4.051 0.920 -3.830
H -3.102 3.168 0.827
H -1.377 3.321 0.485
H -2.603 0.917 1.268
H 1.713 2.222 -1.330
H -0.568 0.284 -0.604
H 0.637 -0.540 -2.607
H 2.181 -0.409 -1.753
H 2.643 -1.851 0.514
H 1.880 -4.155 0.880
H 0.317 -3.559 1.467
H 1.980 -4.075 3.210
H 1.770 -2.139 4.504
H 0.252 -2.381 3.626
H 0.963 -0.046 3.382
H 2.548 -0.560 2.791
H -0.143 -1.067 1.447
H 0.679 1.245 1.294

Rotational constants (GHz): 0.468, 0.159, 0.147